Computed geometry and vibrations (isolated molecules, Å, at the energy minimum):

C=C[C@@H](S/C=C\C)[Si](C)(C)C, C9H18SSi:

29
C=C[C@@H](S/C=C\C)[Si](C)(C)C
C -2.624 -1.031 -1.052
C -1.666 -0.900 -0.132
C -0.357 -0.225 -0.367
S -0.044 1.074 0.864
C -1.376 2.164 0.521
C -1.374 3.466 0.823
C -0.241 4.208 1.454
Si 1.087 -1.465 -0.326
C 1.083 -2.357 1.311
C 0.811 -2.662 -1.730
C 2.687 -0.539 -0.567
H -2.505 -0.623 -2.048
H -3.543 -1.555 -0.833
H -1.818 -1.306 0.863
H -0.347 0.237 -1.359
H -2.245 1.695 0.076
H -2.278 4.022 0.606
H -0.094 5.174 0.972
H 0.687 3.642 1.385
H -0.438 4.402 2.510
H 1.933 -3.039 1.377
H 1.150 -1.656 2.143
H 0.174 -2.947 1.440
H 0.822 -2.147 -2.692
H -0.149 -3.168 -1.632
H 1.594 -3.421 -1.749
H 2.662 0.057 -1.480
H 2.885 0.136 0.266
H 3.523 -1.237 -0.644

Frequencies (harmonic, cm-1): 23, 31, 54, 72, 79, 112, 136, 140, 155, 162, 168, 183, 202, 207, 230, 266, 290, 320, 396, 418, 556, 596, 647, 678, 681, 689, 703, 714, 759, 774, 794, 823, 866, 867, 884, 922, 950, 957, 960, 1020, 1059, 1091, 1120, 1135, 1240, 1247, 1288, 1290, 1297, 1319, 1366, 1419, 1453, 1456, 1459, 1460, 1468, 1468, 1477, 1493, 1494, 1663, 1672, 3028, 3029, 3029, 3029, 3032, 3096, 3109, 3110, 3111, 3117, 3118, 3119, 3120, 3139, 3151, 3154, 3175, 3235
Zero-point energy: 152.7 kcal/mol
Entropy at 298.15 K (vibrations below 60 cm^-1 counted as 60): 548.7 J/(mol K)
Rotational constants (GHz): 1.216, 0.480, 0.396

Cc1cncc([C@@H](Cc2cnccn2)C(N)=O)n1, C12H13N5O:

31
Cc1cncc([C@@H](Cc2cnccn2)C(N)=O)n1
C -3.412 -0.194 -3.185
C -2.457 0.640 -2.391
C -2.386 2.026 -2.537
N -1.547 2.778 -1.830
C -0.759 2.136 -0.967
C -0.804 0.752 -0.811
C 0.073 0.002 0.163
C 1.297 0.779 0.638
C 2.273 -0.128 1.331
C 2.573 0.004 2.688
N 3.449 -0.785 3.307
C 4.018 -1.729 2.555
C 3.711 -1.879 1.210
N 2.841 -1.082 0.589
C -0.767 -0.441 1.368
N -1.683 -1.400 1.086
O -0.597 0.021 2.480
N -1.661 0.011 -1.522
H -3.977 0.415 -3.886
H -2.869 -0.959 -3.737
H -4.111 -0.700 -2.520
H -3.027 2.536 -3.243
H -0.077 2.744 -0.389
H 0.412 -0.899 -0.352
H 0.994 1.575 1.316
H 1.794 1.220 -0.227
H 2.079 0.760 3.282
H 4.732 -2.381 3.039
H 4.176 -2.656 0.617
H -2.354 -1.614 1.803
H -1.932 -1.554 0.123

Frequencies (harmonic, cm-1): 28, 35, 44, 65, 74, 76, 104, 163, 188, 200, 223, 267, 295, 370, 404, 412, 444, 459, 464, 527, 537, 563, 571, 604, 627, 638, 674, 707, 762, 778, 802, 832, 853, 883, 900, 953, 956, 967, 988, 997, 1022, 1037, 1045, 1064, 1078, 1110, 1132, 1175, 1184, 1194, 1198, 1227, 1258, 1274, 1284, 1306, 1311, 1339, 1375, 1394, 1418, 1441, 1450, 1468, 1479, 1488, 1505, 1510, 1580, 1584, 1625, 1627, 1633, 1765, 3050, 3056, 3065, 3119, 3123, 3142, 3176, 3179, 3192, 3195, 3201, 3558, 3701
Zero-point energy: 154.1 kcal/mol
Entropy at 298.15 K (vibrations below 60 cm^-1 counted as 60): 539.1 J/(mol K)
Rotational constants (GHz): 0.995, 0.214, 0.208

S=C(CCc1ccccc1)OC[C@@H]1CO1, C12H14O2S:

29
S=C(CCc1ccccc1)OC[C@@H]1CO1
S 1.275 2.461 0.165
C -0.213 1.963 -0.277
C -1.427 2.030 0.606
C -2.043 0.640 0.841
C -1.044 -0.329 1.413
C -0.637 -0.227 2.744
C 0.330 -1.081 3.258
C 0.908 -2.051 2.444
C 0.507 -2.163 1.118
C -0.465 -1.308 0.608
O -0.543 1.426 -1.454
C 0.482 1.211 -2.436
C 1.188 -0.082 -2.191
C 1.644 -0.882 -3.325
O 0.473 -1.253 -2.596
H -1.131 2.484 1.547
H -2.164 2.675 0.122
H -2.430 0.254 -0.101
H -2.887 0.759 1.521
H -1.079 0.529 3.381
H 0.635 -0.990 4.291
H 1.662 -2.715 2.843
H 0.945 -2.915 0.476
H -0.769 -1.400 -0.427
H -0.050 1.168 -3.384
H 1.179 2.047 -2.418
H 1.698 -0.179 -1.241
H 2.492 -1.542 -3.198
H 1.461 -0.529 -4.332

Frequencies (harmonic, cm-1): 22, 34, 57, 70, 88, 99, 131, 174, 248, 280, 325, 350, 372, 399, 414, 466, 499, 558, 600, 625, 628, 714, 718, 762, 779, 798, 865, 875, 909, 938, 951, 959, 989, 993, 1006, 1009, 1019, 1049, 1054, 1103, 1105, 1153, 1162, 1167, 1172, 1184, 1199, 1215, 1227, 1249, 1269, 1288, 1320, 1335, 1356, 1372, 1377, 1396, 1466, 1475, 1480, 1486, 1497, 1534, 1535, 1633, 1655, 3047, 3057, 3075, 3108, 3114, 3134, 3142, 3166, 3171, 3178, 3188, 3195, 3206, 3210
Zero-point energy: 149.0 kcal/mol
Entropy at 298.15 K (vibrations below 60 cm^-1 counted as 60): 501.5 J/(mol K)
Rotational constants (GHz): 0.682, 0.454, 0.349

CN(C)C/N=C\CS, C5H12N2S:

20
CN(C)C/N=C\CS
C 1.847 0.465 0.213
N 0.694 -0.214 -0.364
C 1.122 -1.122 -1.414
C -0.246 0.756 -0.909
N -0.781 1.622 0.133
C -1.588 1.111 0.974
C -2.088 -0.301 1.055
S -1.216 -1.192 2.379
H 2.534 -0.276 0.619
H 2.385 1.066 -0.536
H 1.524 1.124 1.014
H 0.260 -1.652 -1.818
H 1.627 -0.599 -2.240
H 1.814 -1.853 -1.000
H 0.248 1.403 -1.647
H -1.037 0.207 -1.427
H -1.943 1.769 1.765
H -1.976 -0.847 0.125
H -3.138 -0.302 1.345
H -0.042 -1.164 1.733

Frequencies (harmonic, cm-1): 58, 73, 90, 158, 250, 258, 272, 332, 374, 394, 410, 430, 526, 646, 702, 807, 864, 912, 992, 1016, 1051, 1068, 1079, 1094, 1125, 1193, 1216, 1227, 1256, 1301, 1315, 1399, 1414, 1442, 1468, 1473, 1491, 1501, 1508, 1520, 1536, 1702, 2671, 2952, 2958, 2967, 3039, 3077, 3079, 3085, 3104, 3124, 3139, 3153
Zero-point energy: 107.6 kcal/mol
Entropy at 298.15 K (vibrations below 60 cm^-1 counted as 60): 407.0 J/(mol K)
Rotational constants (GHz): 2.309, 1.154, 0.960

COCC(N)=C=O, C4H7NO2:

14
COCC(N)=C=O
C -1.374 -1.321 0.146
O -0.016 -1.438 -0.221
C 0.465 -0.288 -0.894
C 0.610 0.892 0.019
N 1.468 0.887 1.162
C -0.136 1.968 -0.172
O -0.788 2.908 -0.380
H -1.533 -0.501 0.851
H -1.656 -2.259 0.615
H -2.003 -1.154 -0.734
H -0.186 -0.039 -1.740
H 1.442 -0.576 -1.282
H 1.268 0.084 1.743
H 2.440 0.836 0.886

Frequencies (harmonic, cm-1): 64, 97, 154, 177, 232, 258, 330, 413, 520, 552, 672, 797, 834, 936, 1005, 1130, 1184, 1211, 1235, 1247, 1300, 1385, 1431, 1476, 1485, 1498, 1520, 1669, 2182, 2997, 3001, 3062, 3084, 3146, 3504, 3583
Zero-point energy: 70.6 kcal/mol
Entropy at 298.15 K (vibrations below 60 cm^-1 counted as 60): 370.6 J/(mol K)
Rotational constants (GHz): 3.885, 1.830, 1.478

O=C(NF)Nc1ccco1, C5H5FN2O2:

15
O=C(NF)Nc1ccco1
O 1.884 1.412 0.041
C 1.202 1.083 0.983
N 1.573 1.530 2.279
F 0.473 1.482 3.168
N 0.144 0.242 0.960
C -0.312 -0.365 -0.201
C 0.082 -0.356 -1.496
C -0.854 -1.215 -2.168
C -1.720 -1.663 -1.233
O -1.398 -1.144 -0.004
H 1.816 2.514 2.229
H -0.362 0.069 1.812
H 0.913 0.187 -1.902
H -0.869 -1.459 -3.215
H -2.571 -2.315 -1.252

Frequencies (harmonic, cm-1): 55, 76, 134, 170, 248, 305, 358, 491, 505, 563, 605, 657, 680, 727, 804, 814, 848, 877, 896, 974, 1016, 1043, 1046, 1099, 1175, 1244, 1266, 1322, 1408, 1423, 1562, 1600, 1663, 1794, 3266, 3302, 3306, 3531, 3643
Zero-point energy: 66.5 kcal/mol
Entropy at 298.15 K (vibrations below 60 cm^-1 counted as 60): 390.0 J/(mol K)
Rotational constants (GHz): 3.473, 0.773, 0.635